## Deprotonation enthalpies of CCN=CCN, computed (isolated molecules, 298.15 K, machine-learned potential, ±1.8 kJ/mol)

| ion formed | atom | deprotonation enthalpy (kJ/mol) |
| --- | --- | --- |
| CCN=CC[NH-] | N | 1632 |